Effects of one substituent, calculated (gas phase, 298.15 K, ±2 kJ/mol)

Bond dissociation enthalpy

substituent,molecule,product,bond dissociation enthalpy (kJ/mol)
ethyl,CCCNC(=O)NCC(C)C,CCCN[C]=O + CC(C)C[NH],391.6
methoxycarbonyl,COC(=O)CNC(=O)NCC(C)C,COC(=O)CN[C]=O + CC(C)C[NH],394.7
acetyl,CC(=O)CNC(=O)NCC(C)C,CC(=O)CN[C]=O + CC(C)C[NH],395.1
methylthio,CSCNC(=O)NCC(C)C,CSCN[C]=O + CC(C)C[NH],395.6
formyl,CC(C)CNC(=O)NCC=O,CC(C)C[NH] + O=[C]NCC=O,396.4
acetoxy,CC(=O)OCNC(=O)NCC(C)C,CC(=O)OCN[C]=O + CC(C)C[NH],400.1
chloro,CC(C)CNC(=O)NCCl,CC(C)C[NH] + O=[C]NCCl,404.3
methylsulfonyl,CC(C)CNC(=O)NCS(C)(=O)=O,CC(C)C[NH] + CS(=O)(=O)CN[C]=O,406.3

substituent	molecule	product	bond dissociation enthalpy (kJ/mol)
methyl	CCc1cncc(C)c1	CCc1[c]c(C)cnc1 + [H]	466.7
H	3-ethylpyridine, CCc1cccnc1	CCc1[c]ccnc1 + [H]	467.4
aminomethyl	CCc1cncc(CN)c1	CCc1[c]c(CN)cnc1 + [H]	467.7
benzyl	CCc1cncc(Cc2ccccc2)c1	CCc1[c]c(Cc2ccccc2)cnc1 + [H]	468.5
methylsulfonyl	CCc1cncc(S(C)(=O)=O)c1	CCc1[c]c(S(C)(=O)=O)cnc1 + [H]	475.1
cyano	CCc1cncc(C#N)c1	CCc1[c]c(C#N)cnc1 + [H]	475.4
fluoro	CCc1cncc(F)c1	CCc1[c]c(F)cnc1 + [H]	479.0
nitro	CCc1cncc([N+](=O)[O-])c1	CCc1[c]c([N+](=O)[O-])cnc1 + [H]	480.7

Proton affinity

substituent,molecule,product,proton affinity (kJ/mol)
carbamoyl,CCC(O)(C#N)C(N)=O,CCC(O)(C#[NH+])C(N)=O,783.0
mercapto,CCC(O)(S)C#N,CCC(O)(S)C#[NH+],783.5
H,CCC(O)C#N,CCC(O)C#[NH+],783.5
allyl,C=CCC(O)(C#N)CC,C=CCC(O)(C#[NH+])CC,798.7
acetamido,CCC(O)(C#N)NC(C)=O,CCC(O)(C#[NH+])NC(C)=O,812.7
2-oxopropyl,CCC(O)(C#N)CC(C)=O,CCC(O)(C#[NH+])CC(C)=O,813.2